## Reaction thermochemistry (computed, isolated molecules, 298.15 K, from a machine-learned potential, ±0.03 eV)

reaction	type	heat of reaction (eV)	Gibbs energy of reaction (eV)	log10 K
CSC(C)(C)COC(C)=O + ClCl → CSC(C)(C)COC(=O)CCl + Cl	chlorination of a saturated carbon	-1.011	-0.969	16.4